Computed molecules in contact (isolated molecules, best geometry found, against the relaxed molecules far apart, ±0.1 kcal/mol):

pair                                    interaction energy (kcal/mol)  closest contact
[SiH3]c1cncs1 with hydrogen sulfide, S  -3.7                           N···H 2.23 Å